Calculated tautomers (isolated molecules, 298.15 K, ±0.3 to 1 kcal/mol)

tautomer A,tautomer B,ΔH (A to B) (kcal/mol),ΔG (A to B) (kcal/mol)
Cc1ncncn1,C=C1N=CNC=N1,20.2,20.8
Cc1ncncn1,C=C1N=CN=CN1,19.7,20.2
Cc1ncnnc1C(=O)Nc1cc(Cl)ccc1Br,C=c1ncnnc1=C(O)Nc1cc(Cl)ccc1Br,39.1,40.0
Cc1ncnnc1C(=O)Nc1cc(Cl)ccc1Br,C=C1N=CN=NC1C(=O)Nc1cc(Cl)ccc1Br,33.3,33.7
Cc1ncnnc1C(=O)Nc1cc(Cl)ccc1Br,C=C1N=CNN=C1C(=O)Nc1cc(Cl)ccc1Br,11.9,12.0
Cc1ncnnc1C(=O)Nc1cc(Cl)ccc1Br,C=C1NC=NN=C1C(O)=Nc1cc(Cl)ccc1Br,26.2,26.3
Cc1ncnnc1NCc1c(N)nsc1S(=O)(=O)C1CC(C)C1,C=C1N=CNNC1=NCc1c(S(=O)(=O)C2CC(C)C2)s[nH]c1=N,47.9,47.0
Cc1ncnnc1NCc1c(N)nsc1S(=O)(=O)C1CC(C)C1,C=C1N=CNNC1=NCc1c(N)nsc1S(=O)(=O)C1CC(C)C1,26.2,25.8
Cc1ncnnc1NCc1c(N)nsc1S(=O)(=O)C1CC(C)C1,C=C1NC=NNC1=NCc1c(N)nsc1S(=O)(=O)C1CC(C)C1,15.6,15.2
Cc1ncnnc1NCc1c(N)nsc1S(=O)(=O)C1CC(C)C1,C=C1N=CNN=C1NCc1c(N)nsc1S(=O)(=O)C1CC(C)C1,13.6,13.4